**Calculated bond strengths of COCC(=O)OCc1ccccc1 (gas phase, 298.15 K, machine-learned potential, ±2 kJ/mol)**

bond	radicals formed	bond dissociation enthalpy (kJ/mol)
C-O	COCC([O])=O + benzyl radical ([CH2]c1ccccc1)	325
C-O	methoxy radical (C[O]) + [CH2]C(=O)OCc1ccccc1	333
C-O	methyl radical ([CH3]) + [O]CC(=O)OCc1ccccc1	356
C-H	COCC(=O)O[CH]c1ccccc1 + hydrogen atom ([H])	364
C-C	[CH2]OC + O=[C]OCc1ccccc1	366
C-H	CO[CH]C(=O)OCc1ccccc1 + hydrogen atom ([H])	368
C-H	[CH2]OCC(=O)OCc1ccccc1 + hydrogen atom ([H])	407
C-O	COC[C]=O + [O]Cc1ccccc1	415
C-C	[CH2]OC(=O)COC + phenyl radical ([c]1ccccc1)	427
C-H	COCC(=O)OCc1c[c]ccc1 + hydrogen atom ([H])	472
C-H	COCC(=O)OCc1cc[c]cc1 + hydrogen atom ([H])	472
C-H	COCC(=O)OCc1[c]cccc1 + hydrogen atom ([H])	472